## Tautomers (calculated, isolated molecules, 298.15 K, machine-learned potential, ±0.7 kcal/mol)

tautomer A	tautomer B	ΔH (A to B) (kcal/mol)	ΔG (A to B) (kcal/mol)
CC(=O)Nc1nc(C(C)=O)cc(S(C)(=O)=O)n1	C=C(O)N=c1nc(C(C)=O)cc(S(C)(=O)=O)[nH]1	34.7	35.1
CC(=O)Nc1nc(C(C)=O)cc(S(C)(=O)=O)n1	C=C(O)N=c1nc(C(=C)O)cc(S(C)(=O)=O)[nH]1	41.9	43.0
CC(=O)Nc1nc(C(C)=O)cc(S(C)(=O)=O)n1	C=C(O)c1cc(S(C)(=O)=O)nc(NC(C)=O)n1	6.4	7.2
CC(=O)Nc1nc(C(C)=O)cc(S(C)(=O)=O)n1	C=C(O)Nc1nc(C(=C)O)cc(S(C)(=O)=O)n1	24.6	25.7